Reaction enthalpies from bond strengths, computed (isolated molecules, 298.15 K, bond dissociation enthalpies in kcal/mol, machine-learned potential, ±0.5 kcal/mol)

O=C(OCS)C(O)Cl + water, O -> OC(O)Cl + O=COCS
Broken: C-C in O=C(OCS)C(O)Cl 88.1, O-H in water, O 118.6
Formed: C-O in OC(O)Cl 99.3, C-H in O=COCS 99.6
ΔH = 206.7 - 198.9 = 7.8 kcal/mol